Calculated enthalpies of isomers (gas phase, 298.15 K, ±0.011 eV)

C14H23NO2S

isomer	enthalpy above the lowest of these (eV)
O=C(O[C@@H]1CCCSC1)[C@@H]1CNC[C@H]2CCC[C@@H]21	0.098
O=C(O[C@@H]1CCCSC1)[C@@H]1CNC[C@@H]2CCC[C@H]21	0.206
O=C(O[C@@H]1CCCSC1)[C@@H]1CNC[C@@H]2CCC[C@@H]21	0.000
O=C(O[C@@H]1CCCSC1)[C@H]1CNC[C@@H]2CCC[C@H]21	0.050

C11H9Br

isomer	enthalpy above the lowest of these (eV)
CC#Cc1cccc(/C=C\Br)c1	0.055
CC#Cc1cccc(/C=C/Br)c1	0.000